# Calculated geometry (isolated molecules, Å, at the energy minimum)

37
C14H17N3O2S
S -0.3952 5.2100 0.7148
C 0.6980 0.1428 1.6834
C 0.3909 2.1293 0.7046
H -2.4923 -3.1580 -0.5846
H 0.1105 0.1805 3.7796
H 2.2586 -3.4503 0.3030
C 0.5796 -4.2228 -0.7934
H 0.4410 4.2289 -2.6653
O 0.4740 2.8208 -0.4365
H 0.9530 -1.5079 -0.4646
C 0.6139 -2.0457 0.4238
H -1.6281 -2.9283 -2.8897
H -1.3463 -1.1151 0.3609
C 0.1053 4.1404 -0.5477
H -0.8665 7.4614 -0.0716
C -0.9110 -2.1157 0.4148
C -0.5435 6.4934 -0.4159
N -0.1460 2.0093 2.9087
C 0.2093 0.7402 2.8604
H -0.2623 -1.9699 -2.3094
H -1.2470 -2.5746 1.3494
N 0.7886 0.8595 0.5781
C -1.2885 -2.2639 -2.0973
H 0.9086 -3.9861 1.3083
C 1.1373 -1.2896 1.6423
C -0.2328 6.1139 -1.6879
C -1.4342 -2.9546 -0.7491
H -0.2719 6.7767 -2.5378
C 1.1689 -3.4645 0.3828
O -0.8356 -4.2494 -0.7416
H 0.8210 -1.7904 2.5599
H 0.9221 -3.7758 -1.7334
H -1.8990 -1.3614 -2.1152
C 0.1465 4.7487 -1.7680
N -0.0516 2.7345 1.7913
H 2.2309 -1.3020 1.6293
H 0.8939 -5.2643 -0.7864
SMILES: C[C@@H]1C[C@@H](Cc2cnnc(Oc3cccs3)n2)CCO1

44
C13H25BrClNO2S
H 2.8665 1.6120 -2.3484
S 0.6183 0.9669 -2.7509
C -1.8289 -3.2847 0.7062
H -3.4043 0.6058 0.0743
C 0.1914 -2.5861 1.9425
H 2.0230 2.8700 -0.3716
C 0.3218 -0.0020 0.5317
H 2.0107 0.3117 1.8653
H 0.4811 0.0910 2.6963
H -1.4758 2.2774 0.8586
N -2.7429 0.5911 -0.6916
H -1.1330 1.5767 -1.4124
H -0.1726 2.2687 2.0529
C -0.0675 1.7870 -1.3274
H -3.2823 0.5981 -1.5487
H -2.6245 -1.5146 -0.6468
C 1.0795 -0.2431 1.8461
H 0.4926 -3.6332 1.9359
H 0.8790 -0.5344 -0.2437
Cl 2.6603 -2.2223 0.8605
H 2.4724 1.3221 -4.0643
C -0.4100 2.4327 1.0022
H 0.0592 2.8510 -1.5424
H -1.3435 -0.7142 -1.5342
Br -2.1193 -0.3042 2.1708
H 2.1732 2.1745 1.2261
C 1.8861 1.9515 0.2010
C -1.0258 -0.7955 0.5629
H -0.1747 3.4722 0.7642
H -0.4230 -2.4284 2.8332
C 2.1401 1.7809 -3.1356
H 2.5703 1.1937 -0.1846
H -1.4602 -4.2693 0.9921
O 0.9282 -0.4053 -2.4460
H -2.2981 -3.3925 -0.2678
C 1.4115 -1.7053 2.0619
C -1.9681 -0.6479 -0.6402
O -0.2861 1.2518 -3.8303
H -0.0410 -2.5063 -0.1791
H 1.9510 2.8399 -3.2877
C -0.6562 -2.3028 0.7051
C 0.4160 1.5020 0.1080
H -2.5885 -2.9903 1.4301
H 1.8942 -1.8460 3.0258
SMILES: C[C@@H]1C[C@@H](Cl)C[C@H](C(C)(C)CS(C)(=O)=O)[C@@]1(Br)CN

44
C13H25BrClNO2S
H 0.7007 -2.1478 1.1055
Cl 0.2346 3.2212 -1.7630
H 1.3007 2.5580 0.7128
C -0.7519 3.1044 0.7744
H -0.6116 -0.5937 -2.6963
H -1.5381 -2.7201 -0.7445
Br 2.0285 0.1488 1.9628
H 0.9101 0.7771 -0.6579
H -1.9623 3.1368 -1.0083
C -1.1907 1.1588 -0.6938
H 1.1006 3.9999 2.5800
H -0.5601 4.1770 0.8071
C 0.7541 2.9778 2.7300
H -1.7600 -1.6651 0.6522
H -0.1337 3.0287 3.3605
N -0.7393 -1.0334 2.7261
C 0.0262 0.3823 -0.1477
C 0.2008 -1.0583 -2.1379
H 1.5293 2.4361 3.2642
C 0.8876 -2.0862 0.0399
H -1.6428 2.9192 1.3836
H -2.2648 -1.1417 -0.9707
C -1.5102 -1.6873 -0.4057
O 0.2654 -2.1436 -4.4681
H -1.3910 0.8674 -1.7211
H 2.2819 -3.8329 -3.5815
C 2.1381 -2.9851 -2.9153
C -0.0999 -1.1231 -0.6186
S 0.4330 -2.5511 -3.1018
C 0.2535 0.8165 1.3382
C -1.0577 2.6632 -0.6354
H 0.0979 -1.2127 3.2666
H -1.7754 0.5738 1.9366
H 2.3478 -3.2658 -1.8895
H 0.7300 -3.0796 -0.3791
H -2.0839 0.8989 -0.1212
H 1.0997 -0.4713 -2.3407
O -0.3610 -3.6278 -2.5827
H -0.6917 1.0314 3.2383
H -1.5261 -1.2561 3.3218
C 0.4464 2.3644 1.3648
H 2.7530 -2.1492 -3.2365
C -0.7912 0.3787 2.3685
H 1.9235 -1.7884 -0.1166
SMILES: C[C@@H]1C[C@@H](Cl)C[C@H](C(C)(C)CS(C)(=O)=O)[C@]1(Br)CN

44
C13H25BrClNO2S
H -0.7184 -2.4137 -0.8338
C -1.1733 1.7848 -0.1965
H -1.6497 1.9134 -1.1633
C 0.8013 0.4372 -2.0777
H 1.3030 1.0116 3.7815
C -0.2429 1.4178 2.2915
H 2.2163 0.2667 2.0043
C -2.1498 2.1976 0.8976
H 0.0722 2.1696 4.2704
H -0.3147 2.4564 -0.1639
H 3.0077 2.0249 0.9342
H -2.3776 -0.8202 -1.6694
H -2.2410 0.6280 2.3779
H -2.0943 2.2374 3.0557
N 2.1013 1.7684 0.5725
C 0.1571 -1.7973 -1.0462
C -0.7167 0.3344 0.0260
C -0.2784 -0.3430 -1.3175
H -1.8069 0.5687 -2.5932
Cl -3.8197 1.6771 0.4640
O 0.3336 -2.5704 -3.5907
H 0.2263 2.3275 1.9096
H -1.3238 -1.0486 -3.0749
H 0.8340 -1.8830 -0.2018
H 0.8508 0.0863 -3.1078
H 2.0589 -0.3625 0.3844
C -1.7558 1.5964 2.2422
S 1.0574 -2.6187 -2.3513
H -1.6121 -0.2168 0.3272
H 2.1645 1.7958 -0.4339
C 0.2093 0.3266 1.2881
Br -0.0358 -1.4394 2.1930
O 2.4175 -2.1563 -2.3131
C 1.7260 0.4368 1.0481
H 1.4894 -4.3414 -0.7948
H -0.3022 0.4460 4.2338
H 1.7957 0.3023 -1.6594
H 1.6573 -4.8442 -2.4989
H 0.5523 1.4977 -2.1045
C 1.0471 -4.2941 -1.7861
H 0.0281 -4.6695 -1.7887
H -2.2078 3.2815 0.9561
C 0.2400 1.2406 3.7255
C -1.5263 -0.4124 -2.2166
SMILES: C[C@@H]1C[C@H](Cl)C[C@@H](C(C)(C)CS(C)(=O)=O)[C@@]1(Br)CN

46
C13H25FN3O3P
H 2.3407 -4.3251 -0.7999
C 2.7368 -3.3058 -0.7941
H -0.4464 -1.4197 -3.5862
H -1.8268 -0.6116 -2.8775
C -0.7526 -0.7484 -2.7857
H 1.0200 -3.2404 -2.7728
O 2.9484 -2.8543 -2.1153
N -2.1339 1.9227 0.7834
C -0.8612 -0.4404 -0.2691
H 2.4290 3.8564 0.7672
O 2.5480 -0.3335 0.6679
C -2.8317 0.1042 2.2858
P 0.0688 3.4166 0.5508
H -3.4125 -0.8161 2.3455
H -1.8205 -0.1247 2.6103
C -0.1357 4.0287 2.2680
H -2.7309 0.0221 -1.1701
H -0.2736 0.2177 -2.9381
H 0.3126 3.3517 2.9967
C 1.8453 2.9484 0.6164
H 2.0663 2.2506 1.4255
C 1.6859 -2.3933 -2.5567
H -3.2626 0.8351 2.9676
H 0.7573 0.7360 -0.2431
C 1.6791 -2.3602 -0.1924
H 1.8390 -1.8189 -3.4648
C -0.3650 -1.3248 -1.4246
H -2.3839 2.3989 -0.0772
C -2.8679 0.6541 0.8674
H 3.6805 -3.2941 -0.2561
H 2.1635 2.5109 -0.3291
O 2.5800 -2.1005 1.9140
N -0.2507 0.8356 -0.2777
H 0.9104 -2.9061 0.3408
C -0.7013 1.7429 0.7917
N 2.3121 -1.5145 0.8793
H -2.7848 -1.3286 -0.0364
F -0.4849 -1.1556 0.9296
C 1.1477 -1.5633 -1.3843
H -1.1980 4.1312 2.4809
H -3.9081 0.8912 0.6370
C -2.3765 -0.3304 -0.2027
H 0.3320 5.0083 2.3592
H -0.4117 1.3513 1.7738
H -0.8628 -2.2917 -1.2925
H 1.6805 -0.6126 -1.4124
SMILES: C[C@@H]1C[C@@](F)([C@@H](C)[C@@H]2COC[C@H]2[N+](=O)[O-])N[C@@H](P(C)C)N1

50
C17H27FN2O2Si
H 0.1659 3.0340 2.0825
C -2.4005 -1.6109 0.0849
H 3.4451 0.4897 3.3400
H 0.9077 2.4567 3.5743
H -0.5266 -1.0162 -0.7891
C 0.3222 1.4918 -3.3912
C 3.5480 0.8315 2.3098
Si 1.8867 1.3140 1.6354
C -0.6796 0.0153 1.0804
H 1.2248 2.0086 -3.6903
H -1.4832 -3.6226 1.7643
H -1.3796 -1.3892 -3.8348
H 4.2425 1.6718 2.2914
O 4.1642 1.2683 -0.9918
C 2.1048 1.9253 -0.1585
H -4.3547 -0.8338 -0.2968
H 1.7955 -1.3167 0.2601
C -0.6249 -3.0102 2.0384
H 1.1539 2.0111 -0.6828
H -2.4857 -2.5377 -0.4927
C -1.9620 0.2354 -2.5566
H -2.7732 -1.8382 1.0863
C 1.1107 2.7403 2.5418
C -3.2298 -0.3980 -2.0499
H -4.0761 0.2081 -2.3824
O 2.4302 0.0783 -1.5148
H 1.8839 -1.9818 1.8955
C -3.3243 -0.5577 -0.5289
H 2.6058 2.8906 -0.1336
H 0.7021 -0.2387 -4.5988
C 0.7106 -0.1673 1.7142
H -3.1567 0.4082 -0.0460
H -0.9404 -2.2959 2.7982
C -0.9303 -1.2264 0.2045
H -0.7621 0.9393 0.5046
C 0.0290 0.2339 -3.8987
C -1.5765 1.5058 -2.1298
H -3.3477 -1.3772 -2.5195
H 3.9903 0.0230 1.7263
H -2.2019 2.0522 -1.4316
N 2.9653 1.0314 -0.9587
H 0.2111 -3.0674 0.0687
C -0.0265 -2.3122 0.8213
H -1.4036 0.0794 1.8957
N -0.4612 2.1301 -2.5167
F 0.5225 -0.3195 3.1307
H 1.7685 3.6100 2.5481
C -1.1275 -0.4016 -3.4700
H 0.1180 -3.6648 2.4942
C 1.2250 -1.5004 1.1726
SMILES: C[C@@H]1C[C@@](F)([Si](C)(C)C[N+](=O)[O-])C[C@@H]1CCCc1cccnc1